Computed positions (Å), relaxed positions (Å), forces (kcal/mol/Å, ±0.2) and work on the way back, half of force times distance (kcal/mol), distorted molecules. Atoms in the order of the SMILES, hydrogens last

O=C(O)CO/C=C\CO

atom x y z x0 y0 z0 Fx Fy Fz work
O1 0.543 1.213 1.158 0.600 1.218 1.134 55.5 -13.7 25.2 1.2
C2 1.461 0.426 1.372 1.398 0.332 1.271 -87.8 -72.6 -115.9 12.0
O3 2.211 0.254 2.394 2.259 0.261 2.299 24.4 17.4 27.5 -0.7
C4 1.677 -0.876 0.397 1.599 -0.844 0.336 -97.8 32.1 -5.7 4.5
O5 0.726 -0.852 -0.813 0.723 -0.805 -0.752 23.0 9.4 50.8 1.7
C6 -0.559 -1.221 -0.474 -0.553 -1.221 -0.444 -40.2 57.6 -30.6 -0.6
C7 -1.714 -0.547 -0.815 -1.626 -0.542 -0.834 101.0 -31.9 10.5 4.3
C8 -1.442 0.723 -1.476 -1.561 0.796 -1.505 -190.7 47.6 -28.3 13.5
O9 -1.788 1.799 -0.462 -1.816 1.842 -0.577 -160.6 15.5 -190.0 13.5
H10 2.036 1.074 2.838 2.101 1.036 2.853 7.0 20.3 38.4 0.1
H11 1.578 -1.822 0.946 1.498 -1.766 0.917 -4.8 9.8 0.2 0.5
H12 2.584 -0.830 -0.053 2.615 -0.799 -0.050 64.6 4.2 -27.4 1.0
H13 -0.599 -2.079 0.048 -0.605 -2.154 0.108 -2.9 -70.3 42.8 3.9
H14 -2.695 -0.900 -0.520 -2.595 -0.953 -0.584 5.9 4.3 -4.1 0.3
H15 -2.370 0.800 -2.320 -2.332 0.876 -2.268 48.4 3.7 47.8 2.3
H16 -0.668 0.942 -2.110 -0.591 0.928 -1.983 61.9 2.7 -10.9 1.7
H17 -1.139 1.609 0.017 -1.112 1.795 0.078 193.1 -35.9 169.8 4.4

Sum of the work: 63.8 kcal/mol. Energy above the relaxed shape: 67.5 kcal/mol

C=C/C=C(\OC(F)(F)F)C(=O)Br

atom x y z x0 y0 z0 Fx Fy Fz work
C1 2.759 1.053 -0.370 2.744 0.995 -0.372 -78.1 -103.1 27.5 3.5
C2 1.410 0.836 -0.550 1.426 0.782 -0.475 178.1 -225.0 143.5 12.9
C3 0.781 -0.472 -0.020 0.834 -0.472 -0.065 95.0 40.0 -32.5 3.2
C4 -0.494 -0.721 -0.197 -0.476 -0.758 -0.128 -43.6 -63.1 46.0 2.4
O5 -1.449 0.199 -0.647 -1.377 0.156 -0.664 48.8 -24.9 -50.9 2.7
C6 -2.040 0.996 0.216 -2.029 0.944 0.226 -31.2 -51.8 49.4 1.4
F7 -1.261 1.791 0.886 -1.204 1.815 0.810 21.0 20.6 5.0 0.7
F8 -2.617 0.166 1.126 -2.610 0.250 1.196 -7.4 13.8 14.2 1.1
F9 -2.984 1.663 -0.357 -2.945 1.616 -0.438 -10.0 17.8 -18.1 0.1
C10 -1.074 -2.184 0.250 -1.096 -2.064 0.182 -40.5 62.0 -49.9 5.9
O11 -2.224 -2.425 -0.027 -2.226 -2.347 -0.028 48.1 -9.6 22.7 -0.4
Br12 0.217 -3.421 1.010 0.103 -3.384 0.984 -10.7 2.4 -1.4 0.7
H13 3.422 0.301 0.099 3.405 0.237 0.028 -11.3 16.3 -9.3 -0.1
H14 3.078 1.936 -0.672 3.186 1.929 -0.684 46.4 86.5 -29.4 2.4
H15 0.914 1.493 -0.906 0.775 1.547 -0.873 -151.1 184.2 -104.0 13.8
H16 1.602 -1.247 0.313 1.491 -1.247 0.303 -53.5 34.1 -12.8 3.0

Sum of the work: 53.2 kcal/mol. Energy above the relaxed shape: 50.4 kcal/mol

C#Cc1cc(C#CC)on1

atom x y z x0 y0 z0 Fx Fy Fz work
C1 -1.852 -4.046 1.767 -1.895 -3.990 1.804 7.4 31.4 -14.7 0.4
C2 -1.539 -3.049 1.156 -1.561 -3.046 1.134 5.2 16.9 -13.9 0.1
C3 -1.123 -1.863 0.390 -1.138 -1.914 0.382 -77.1 -103.4 -20.0 3.3
C4 -0.227 -0.940 0.743 -0.247 -0.886 0.788 69.4 54.1 98.5 3.0
C5 -0.225 -0.106 -0.299 -0.191 -0.068 -0.295 30.5 62.5 -63.4 1.6
C6 0.519 1.109 -0.609 0.510 1.131 -0.556 -89.7 -149.3 36.6 -0.3
C7 1.083 2.097 -0.793 1.112 2.153 -0.782 115.8 175.1 -28.9 6.4
C8 1.914 3.423 -1.062 1.834 3.386 -1.058 -188.4 -37.8 -7.1 8.2
O9 -1.031 -0.562 -1.324 -0.981 -0.556 -1.279 15.3 7.4 43.1 1.4
N10 -1.635 -1.688 -0.838 -1.577 -1.724 -0.846 -0.6 -17.6 13.8 0.2
H11 -2.208 -4.817 2.367 -2.199 -4.829 2.378 -5.4 -19.3 10.9 0.2
H12 0.307 -0.818 1.802 0.262 -0.780 1.727 -28.7 -6.4 -66.6 3.0
H13 2.839 3.351 -0.803 2.869 3.303 -0.732 127.4 -12.3 40.5 3.6
H14 1.353 4.232 -0.558 1.374 4.224 -0.538 14.5 -8.9 -2.3 0.2
H15 1.792 3.576 -2.100 1.827 3.597 -2.126 4.4 7.5 -26.3 0.5

Sum of the work: 31.9 kcal/mol. Energy above the relaxed shape: 31.4 kcal/mol

OB(O)CO[SiH3]

atom x y z x0 y0 z0 Fx Fy Fz work
O1 2.316 1.677 -0.391 2.296 1.697 -0.401 4.0 29.5 -5.3 0.3
B2 1.005 1.421 -0.245 0.989 1.361 -0.247 -9.4 -73.1 8.2 2.3
O3 0.012 2.307 -0.236 0.019 2.307 -0.261 -24.5 14.8 -1.6 -0.1
C4 0.611 -0.176 -0.041 0.607 -0.160 -0.050 10.0 33.5 1.9 0.2
O5 -0.820 -0.224 0.102 -0.821 -0.254 0.090 -0.1 -13.3 1.9 0.2
Si6 -1.510 -1.703 0.353 -1.519 -1.716 0.341 -0.6 4.2 1.4 0.0
H7 2.408 2.629 -0.543 2.413 2.642 -0.515 8.8 -6.6 1.4 0.0
H8 -0.852 1.851 -0.146 -0.837 1.884 -0.138 19.3 6.0 -0.4 0.2
H9 0.941 -0.782 -0.891 0.943 -0.757 -0.903 -1.3 0.5 0.0 0.0
H10 1.120 -0.567 0.858 1.101 -0.572 0.836 -5.7 1.2 -5.2 0.1
H11 -2.954 -1.436 0.441 -2.966 -1.477 0.438 0.2 -1.8 0.5 0.0
H12 -1.006 -2.338 1.597 -1.008 -2.323 1.588 -0.9 3.3 -2.3 0.0
H13 -1.215 -2.634 -0.757 -1.217 -2.633 -0.778 0.2 1.9 -0.5 0.0

Sum of the work: 3.3 kcal/mol. Energy above the relaxed shape: 3.4 kcal/mol

C=C[C@H](OC#N)c1ccco1

atom x y z x0 y0 z0 Fx Fy Fz work
C1 -1.073 1.722 2.194 -1.073 1.722 2.194 39.3 19.5 -144.4 0.0
C2 -1.010 0.691 1.355 -1.010 0.691 1.355 1.1 1.6 -2.7 0.0
C3 -0.618 0.852 -0.074 -0.618 0.852 -0.074 -0.3 -0.5 -0.3 0.0
O4 -1.796 0.564 -0.949 -1.796 0.564 -0.949 0.1 0.0 0.0 0.0
C5 -2.216 -0.651 -0.863 -2.216 -0.651 -0.863 -0.3 -0.6 0.0 0.0
N6 -2.607 -1.743 -0.786 -2.607 -1.743 -0.786 0.2 0.7 -0.1 0.0
C7 0.519 0.000 -0.475 0.519 0.000 -0.475 0.3 -0.5 0.2 0.0
C8 1.034 -1.158 0.013 1.034 -1.158 0.013 0.0 -0.1 0.0 0.0
C9 2.099 -1.522 -0.868 2.099 -1.522 -0.868 -0.7 0.9 0.0 0.0
C10 2.142 -0.558 -1.819 2.142 -0.558 -1.819 -0.1 -0.1 0.5 0.0
O11 1.187 0.381 -1.600 1.187 0.381 -1.600 0.2 -0.1 -0.2 0.0
H12 -1.320 1.601 3.103 -1.353 1.585 3.227 -40.5 -19.7 148.9 10.1
H13 -0.838 2.726 1.868 -0.838 2.726 1.868 0.4 -0.5 -2.0 0.0
H14 -1.253 -0.312 1.683 -1.253 -0.312 1.683 -0.1 -0.2 0.4 0.0
H15 -0.418 1.892 -0.314 -0.418 1.892 -0.314 -0.2 0.0 0.1 0.0
H16 0.693 -1.689 0.884 0.693 -1.689 0.884 0.1 0.0 -0.1 0.0
H17 2.739 -2.382 -0.800 2.739 -2.382 -0.800 0.4 -0.4 0.0 0.0
H18 2.767 -0.398 -2.678 2.767 -0.398 -2.678 0.1 0.0 -0.3 0.0

Sum of the work: 10.1 kcal/mol. Energy above the relaxed shape: 8.9 kcal/mol

C=C/C=C(\C(=O)S)c1ccc(C)cc1

atom x y z x0 y0 z0 Fx Fy Fz work
C1 2.174 1.233 -3.956 2.174 1.233 -3.956 -53.9 -44.8 52.1 0.0
C2 2.127 1.465 -2.636 2.127 1.465 -2.636 -1.4 -1.6 0.1 0.0
C3 1.224 0.718 -1.784 1.224 0.718 -1.784 -0.3 0.4 1.2 0.0
C4 1.053 0.821 -0.446 1.053 0.821 -0.446 0.4 0.0 -0.6 0.0
C5 1.854 1.791 0.355 1.854 1.791 0.355 -0.5 -0.2 -0.1 0.0
O6 2.963 2.174 0.076 2.963 2.174 0.076 0.1 0.0 0.0 0.0
S7 0.977 2.419 1.789 0.977 2.419 1.789 0.2 0.3 0.0 0.0
C8 0.021 0.013 0.242 0.021 0.013 0.242 0.8 -0.4 0.6 0.0
C9 0.335 -0.719 1.392 0.335 -0.719 1.392 0.1 0.2 -0.3 0.0
C10 -0.621 -1.515 2.005 -0.621 -1.515 2.005 0.1 -0.1 0.3 0.0
C11 -1.919 -1.602 1.500 -1.919 -1.602 1.500 -0.1 0.4 -0.3 0.0
C12 -2.950 -2.449 2.189 -2.950 -2.449 2.189 -0.4 0.0 0.3 0.0
C13 -2.230 -0.868 0.358 -2.230 -0.868 0.358 -0.5 -0.8 0.4 0.0
C14 -1.276 -0.072 -0.264 -1.276 -0.072 -0.264 0.0 0.5 -0.6 0.0
H15 2.788 1.741 -4.550 2.842 1.785 -4.601 56.1 46.5 -54.0 3.9
H16 1.548 0.478 -4.414 1.548 0.478 -4.414 -0.8 -0.4 1.2 0.0
H17 2.770 2.205 -2.186 2.770 2.205 -2.186 0.0 0.3 -0.1 0.0
H18 0.592 -0.001 -2.296 0.592 -0.001 -2.296 0.0 -0.2 -0.1 0.0
H19 1.956 3.289 2.067 1.956 3.289 2.067 -0.1 -0.1 0.1 0.0
H20 1.337 -0.674 1.798 1.337 -0.674 1.798 -0.2 0.0 -0.1 0.0
H21 -0.354 -2.081 2.888 -0.354 -2.081 2.888 0.0 0.0 -0.1 0.0
H22 -2.545 -3.428 2.442 -2.545 -3.428 2.442 -0.2 0.3 0.0 0.0
H23 -3.280 -1.980 3.117 -3.280 -1.980 3.117 0.1 -0.2 -0.5 0.0
H24 -3.825 -2.594 1.558 -3.825 -2.594 1.558 0.2 0.1 0.2 0.0
H25 -3.232 -0.915 -0.049 -3.232 -0.915 -0.049 0.2 -0.1 0.1 0.0
H26 -1.541 0.502 -1.142 -1.541 0.502 -1.142 0.0 0.0 0.1 0.0

Sum of the work: 3.9 kcal/mol. Energy above the relaxed shape: 3.6 kcal/mol